**Enthalpies of homolysis (calculated, gas phase, 298.15 K, machine-learned potential, ±1.9 kJ/mol)**

**N#CN1CCC(F)C1**

bond	radicals formed	enthalpy of homolysis (kJ/mol)
C-H	N#CN1[CH]C(F)CC1 + hydrogen atom ([H])	384
C-H	N#CN1[CH]CC(F)C1 + hydrogen atom ([H])	394
C-H	N#CN1C[CH]C(F)C1 + hydrogen atom ([H])	419
C-H	N#CN1CC[C](F)C1 + hydrogen atom ([H])	422
C-N	[C]#N + FC1CC[N]C1	450
C-F	N#CN1C[CH]CC1 + fluorine atom ([F])	471

**N#CN1CCC(N)C1**

bond	radicals formed	enthalpy of homolysis (kJ/mol)
C-N	N#CN1C[CH]CC1 + amino radical ([NH2])	355
C-H	N#CN1CC[C](N)C1 + hydrogen atom ([H])	382
C-H	N#CN1[CH]CC(N)C1 + hydrogen atom ([H])	388
C-H	N#CN1[CH]C(N)CC1 + hydrogen atom ([H])	388
C-H	N#CN1C[CH]C(N)C1 + hydrogen atom ([H])	411
N-H	N#CN1CCC([NH])C1 + hydrogen atom ([H])	422
C-N	[C]#N + NC1CC[N]C1	451

**N#CN1CCCC1**

bond	radicals formed	enthalpy of homolysis (kJ/mol)
C-H	N#CN1[CH]CCC1 + hydrogen atom ([H])	389
C-H	N#CN1C[CH]CC1 + hydrogen atom ([H])	411
C-N	[C]#N + C1CC[N]C1	453